Reaction enthalpies from bond strengths, computed (gas phase, 298.15 K, bond dissociation enthalpies in kcal/mol, from a machine-learned potential, ±0.5 kcal/mol)

NCc1ccc(C=O)o1 + S → O=CS + NCc1ccco1; broken C-C in NCc1ccc(C=O)o1 106.5, S-H in S 90.9; formed C-S in O=CS 73.9, C-H in NCc1ccco1 119.7; ΔH 197.4 - 193.6 = 3.8 kcal/mol